Bond lengths and angles, calculated (gas phase, atoms numbered as in the SMILES, hydrogens last)

N[C@H]1CN[C@](B(O)O)(C(F)F)[C@H](B(O)OCO)C1:

| bond | length (Å) |
| --- | --- |
| N1-C2 | 1.463 |
| C2-C3 | 1.521 |
| C3-N4 | 1.463 |
| N4-C5 | 1.470 |
| C5-B6 | 1.607 |
| B6-O7 | 1.353 |
| B6-O8 | 1.359 |
| C5-C9 | 1.518 |
| C9-F10 | 1.375 |
| C9-F11 | 1.358 |
| C5-C12 | 1.559 |
| C12-B13 | 1.583 |
| B13-O14 | 1.360 |
| B13-O15 | 1.383 |
| O15-C16 | 1.403 |
| C16-O17 | 1.408 |
| C12-C18 | 1.536 |
| C18-C2 | 1.521 |

| angle | value (degrees) |
| --- | --- |
| N1-C2-C3 | 108.5 |
| N1-C2-C18 | 109.2 |
| C3-C2-C18 | 109.0 |
| C2-C3-N4 | 113.8 |
| C3-N4-C5 | 112.6 |
| N4-C5-B6 | 107.3 |
| N4-C5-C9 | 107.8 |
| N4-C5-C12 | 114.3 |
| B6-C5-C9 | 105.8 |
| B6-C5-C12 | 112.4 |
| C9-C5-C12 | 108.8 |
| C5-B6-O7 | 120.1 |
| C5-B6-O8 | 119.1 |
| O7-B6-O8 | 120.8 |

N[C@H]1CN[C@@](B(O)O)(C(F)F)[C@H](B(O)OCO)C1:

| bond | length (Å) |
| --- | --- |
| N1-C2 | 1.460 |
| C2-C3 | 1.515 |
| C3-N4 | 1.467 |
| N4-C5 | 1.475 |
| C5-B6 | 1.624 |
| B6-O7 | 1.351 |
| B6-O8 | 1.366 |
| C5-C9 | 1.521 |
| C9-F10 | 1.359 |
| C9-F11 | 1.374 |
| C5-C12 | 1.565 |
| C12-B13 | 1.585 |
| B13-O14 | 1.358 |
| B13-O15 | 1.372 |
| O15-C16 | 1.412 |
| C16-O17 | 1.397 |
| C12-C18 | 1.538 |
| C18-C2 | 1.525 |

| angle | value (degrees) |
| --- | --- |
| N1-C2-C3 | 108.3 |
| N1-C2-C18 | 114.1 |
| C3-C2-C18 | 109.3 |
| C2-C3-N4 | 110.0 |
| C3-N4-C5 | 117.9 |
| N4-C5-B6 | 104.7 |
| N4-C5-C9 | 111.4 |
| N4-C5-C12 | 109.7 |
| B6-C5-C9 | 109.7 |
| B6-C5-C12 | 109.7 |
| C9-C5-C12 | 111.5 |
| C5-B6-O7 | 126.3 |
| C5-B6-O8 | 116.0 |
| O7-B6-O8 | 117.6 |

N[C@H]1CN[C@](C=O)(S(N)(=O)=O)[C@H](B(O)OCO)C1:

| bond | length (Å) |
| --- | --- |
| N1-C2 | 1.459 |
| C2-C3 | 1.516 |
| C3-N4 | 1.462 |
| N4-C5 | 1.450 |
| C5-C6 | 1.538 |
| C6=O7 | 1.203 |
| C5-S8 | 1.809 |
| S8-N9 | 1.630 |
| S8=O10 | 1.430 |
| S8=O11 | 1.431 |
| C5-C12 | 1.536 |
| C12-B13 | 1.589 |
| B13-O14 | 1.368 |
| B13-O15 | 1.372 |
| O15-C16 | 1.405 |
| C16-O17 | 1.410 |
| C12-C18 | 1.543 |
| C18-C2 | 1.526 |

| angle | value (degrees) |
| --- | --- |
| N1-C2-C3 | 108.4 |
| N1-C2-C18 | 113.8 |
| C3-C2-C18 | 108.9 |
| C2-C3-N4 | 109.7 |
| C3-N4-C5 | 114.2 |
| N4-C5-C6 | 109.7 |
| N4-C5-S8 | 104.4 |
| N4-C5-C12 | 112.9 |
| C6-C5-S8 | 106.9 |
| C6-C5-C12 | 112.1 |
| S8-C5-C12 | 110.5 |
| C5-C6-O7 | 124.5 |
| C5-S8-N9 | 101.3 |
| C5-S8-O10 | 107.7 |

N[C@H]1CN[C@@](C=O)(S(N)(=O)=O)[C@@H](B(O)OCO)C1:

| bond | length (Å) |
| --- | --- |
| N1-C2 | 1.456 |
| C2-C3 | 1.525 |
| C3-N4 | 1.460 |
| N4-C5 | 1.438 |
| C5-C6 | 1.531 |
| C6=O7 | 1.207 |
| C5-S8 | 1.820 |
| S8-N9 | 1.627 |
| S8=O10 | 1.435 |
| S8=O11 | 1.427 |
| C5-C12 | 1.559 |
| C12-B13 | 1.598 |
| B13-O14 | 1.360 |
| B13-O15 | 1.359 |
| O15-C16 | 1.423 |
| C16-O17 | 1.388 |
| C12-C18 | 1.532 |
| C18-C2 | 1.518 |

| angle | value (degrees) |
| --- | --- |
| N1-C2-C3 | 113.5 |
| N1-C2-C18 | 109.4 |
| C3-C2-C18 | 108.4 |
| C2-C3-N4 | 114.5 |
| C3-N4-C5 | 118.0 |
| N4-C5-C6 | 108.7 |
| N4-C5-S8 | 106.6 |
| N4-C5-C12 | 116.9 |
| C6-C5-S8 | 106.7 |
| C6-C5-C12 | 107.5 |
| S8-C5-C12 | 110.0 |
| C5-C6-O7 | 121.3 |
| C5-S8-N9 | 106.0 |
| C5-S8-O10 | 108.4 |

N[C@H]1CN[C@H](NO)C1:

| bond | length (Å) |
| --- | --- |
| N1-C2 | 1.465 |
| C2-C3 | 1.528 |
| C3-N4 | 1.465 |
| N4-C5 | 1.469 |
| C5-N6 | 1.456 |
| N6-O7 | 1.443 |
| C5-C8 | 1.542 |
| C8-C2 | 1.526 |

| angle | value (degrees) |
| --- | --- |
| N1-C2-C3 | 108.7 |
| N1-C2-C8 | 109.2 |
| C3-C2-C8 | 101.4 |
| C2-C3-N4 | 105.2 |
| C3-N4-C5 | 106.1 |
| N4-C5-N6 | 113.6 |
| N4-C5-C8 | 107.2 |
| N6-C5-C8 | 111.2 |
| C5-N6-O7 | 108.0 |
| C5-C8-C2 | 104.8 |

N[C@H]1CN[C@]23CNCN[C@H]2[C@H](/C=N\O)CCO[C@H]13:

| bond | length (Å) |
| --- | --- |
| N1-C2 | 1.459 |
| C2-C3 | 1.524 |
| C3-N4 | 1.466 |
| N4-C5 | 1.472 |
| C5-C6 | 1.546 |
| C6-N7 | 1.453 |
| N7-C8 | 1.457 |
| C8-N9 | 1.452 |
| N9-C10 | 1.465 |
| C10-C11 | 1.545 |
| C11-C12 | 1.501 |
| C12=N13 | 1.276 |
| N13-O14 | 1.409 |
| C11-C15 | 1.532 |
| C15-C16 | 1.515 |
| C16-O17 | 1.424 |
| O17-C18 | 1.418 |
| C18-C2 | 1.534 |
| C10-C5 | 1.538 |
| C18-C5 | 1.554 |

| angle | value (degrees) |
| --- | --- |
| N1-C2-C3 | 112.5 |
| N1-C2-C18 | 110.8 |
| C3-C2-C18 | 103.1 |
| C2-C3-N4 | 102.7 |
| C3-N4-C5 | 106.3 |
| N4-C5-C6 | 110.5 |
| N4-C5-C10 | 112.2 |
| N4-C5-C18 | 103.7 |
| C6-C5-C10 | 106.9 |
| C6-C5-C18 | 108.9 |
| C10-C5-C18 | 114.7 |
| C5-C6-N7 | 114.9 |
| C6-N7-C8 | 110.7 |
| N7-C8-N9 | 116.2 |